Proton affinities, computed (isolated molecules, 298.15 K, ±0.5 kcal/mol):

O=C(C=Cc1cccs1)OCC(F)(F)F

{"ion_formed": "[OH+]=C(C=Cc1cccs1)OCC(F)(F)F", "atom": "O", "proton_affinity_kcal_per_mol": 202.2}

CC(=O)Oc1cccc(Br)n1

{"ion_formed": "CC(=O)Oc1cccc(Br)[nH+]1", "atom": "N", "proton_affinity_kcal_per_mol": 219.7}

c1csc(C2CC2)n1

{"ion_formed": "c1csc(C2CC2)[nH+]1", "atom": "N", "proton_affinity_kcal_per_mol": 222.1}

O=C(Nc1cnncn1)Nc1cccc2cnccc12

{"ion_formed": "O=C(Nc1cnncn1)Nc1cccc2c[nH+]ccc12", "atom": "N", "proton_affinity_kcal_per_mol": 227.9}
{"ion_formed": "O=C(Nc1cn[nH+]cn1)Nc1cccc2cnccc12", "atom": "N", "proton_affinity_kcal_per_mol": 221.8}
{"ion_formed": "O=C(Nc1c[nH+]ncn1)Nc1cccc2cnccc12", "atom": "N", "proton_affinity_kcal_per_mol": 216.8}
{"ion_formed": "O=C(Nc1cnnc[nH+]1)Nc1cccc2cnccc12", "atom": "N", "proton_affinity_kcal_per_mol": 213.9}
{"ion_formed": "[OH+]=C(Nc1cnncn1)Nc1cccc2cnccc12", "atom": "O", "proton_affinity_kcal_per_mol": 211.8}

O=CC1CC(C=O)C(=O)O1

{"ion_formed": "O=CC1CC(C=O)C(=[OH+])O1", "atom": "O", "proton_affinity_kcal_per_mol": 196.2}
{"ion_formed": "O=CC1CC(C=[OH+])C(=O)O1", "atom": "O", "proton_affinity_kcal_per_mol": 190.5}
{"ion_formed": "O=CC1CC(C=O)C(=O)[OH+]1", "atom": "O", "proton_affinity_kcal_per_mol": 179.8}

CC(CC1CO1)OC(=O)CC1CC1

{"ion_formed": "CC(CC1CO1)OC(=[OH+])CC1CC1", "atom": "O", "proton_affinity_kcal_per_mol": 215.0}
{"ion_formed": "CC(CC1CO1)[OH+]C(=O)CC1CC1", "atom": "O", "proton_affinity_kcal_per_mol": 201.6}